# Bonds broken and formed, computed (isolated molecules, 298.15 K, bond dissociation enthalpies in kJ/mol, ±2 kJ/mol)

COc1ccccc1O + S → COc1ccccc1S + O; broken C-O in COc1ccccc1O 469.6, S-H in S 380.5; formed C-S in COc1ccccc1S 369.1, O-H in O 496.4; ΔH 850.1 - 865.5 = -15.4 kJ/mol

CC(=O)c1ccc2c(C(F)(F)F)c[nH]c2c1 + Cl → FC(F)(F)c1c[nH]c2cc(Cl)ccc12 + CC=O; broken C-C in CC(=O)c1ccc2c(C(F)(F)F)c[nH]c2c1 414.5, Cl-H in Cl 431.1; formed C-Cl in FC(F)(F)c1c[nH]c2cc(Cl)ccc12 405.5, C-H in CC=O 372.9; ΔH 845.6 - 778.4 = 67.2 kJ/mol